Proton affinities of O=C1OC(O)CC1Br (computed, gas phase, 298.15 K, from a machine-learned potential, ±0.02 eV)

| ion formed | atom | proton affinity (eV) |
| --- | --- | --- |
| OC1CC(Br)C(=[OH+])O1 | O | 8.547 |
| O=C1OC([OH2+])CC1Br | O | 7.814 |